Geometry, calculated (isolated molecules, Å, at the energy minimum):

N[C@H]1CC[C@@H](F)C1, C5H10FN

Rotational constants (GHz): 4.599, 2.001, 1.700

17
N[C@H]1CC[C@@H](F)C1
H -1.7841 -2.1411 0.7784
H -1.6680 0.1956 0.5585
F 1.9830 0.5549 -1.2983
H 1.8937 1.2664 1.0872
C -0.8704 -0.4280 0.1456
H -1.1627 0.7440 -1.6853
C 0.8044 1.1088 -0.7814
C 0.3417 -0.3172 1.0775
H 1.0752 -1.0814 0.8089
H 0.2222 1.8347 1.1478
C -0.3733 0.2091 -1.1621
H -0.7279 -2.3733 -0.4359
N -1.4414 -1.7446 -0.0869
C 0.8830 1.0670 0.7386
H -0.0025 -0.5665 -1.8330
H 0.0835 -0.4445 2.1279
H 0.7437 2.1163 -1.1875

CC[C@]1(/C=N/c2cocn2)CCC[C@]1(OC)B(O)O, C12H19BN2O4

Rotational constants (GHz): 0.691, 0.222, 0.213

38
CC[C@]1(/C=N/c2cocn2)CCC[C@]1(OC)B(O)O
C 0.5447 0.0904 -0.9055
C 2.3016 2.8512 -2.3032
H -0.7857 -0.6740 3.4976
H -2.7261 -2.1969 0.5526
H 0.1097 -2.7669 0.9033
C 1.1844 -0.2646 1.4996
H 2.9090 3.4527 -1.6559
H -3.7773 -0.0081 0.8504
H 1.2383 2.3523 -5.2234
H 2.1930 -0.0678 1.1456
H -3.0996 1.4923 0.1822
H -0.8442 1.8436 0.6731
N 1.3328 1.0952 -0.9110
H 2.0153 -2.0616 -1.3927
C -1.1440 -0.2715 0.8729
O -2.0285 -0.2339 -0.2617
C -0.8633 1.1114 1.4815
C 1.7402 -2.6028 -0.4872
H -0.3913 -2.4230 -0.7422
H 1.7608 -3.6671 -0.7152
H -3.8649 0.3114 -0.8950
H -1.6220 1.4259 2.1984
C 1.5280 1.7548 -2.1209
B -1.7093 -1.3495 1.9219
O -1.3776 -1.3809 3.2414
H 0.0359 -0.2360 -1.8122
C 1.4257 2.2701 -4.1679
H 1.1267 1.8810 1.8851
O -2.5708 -2.3068 1.4951
H 1.2367 -1.0745 2.2299
O 2.2439 3.1967 -3.6239
H 2.5064 -2.4062 0.2621
C -3.2526 0.4288 -0.0052
C 0.3624 -2.1857 0.0133
H 0.4888 0.9261 3.2011
C 0.2679 -0.6942 0.3502
C 0.5380 0.9957 2.1120
N 0.9670 1.3926 -3.3466